Computed conformers (isolated molecules, atoms numbered as in the SMILES, hydrogens last, machine-learned potential, ±0.1 kcal/mol):

**C=C[C@H](N/C=C/N)c1ccc(N)cc1**

conformer: shape | relative energy (kcal/mol)
- 1: C1-C2-C3-N4 -118°; C2-C3-N4-C5 164°; C3-N4-C5-C6 12°; C5-C6-N7-H22 -10°; C2-C3-C8-C9 -86° | 0.00
- 2: C1-C2-C3-N4 6°; C2-C3-N4-C5 84°; C3-N4-C5-C6 -18°; C5-C6-N7-H22 131°; C2-C3-C8-C9 50° | 0.19
- 3: C1-C2-C3-N4 -119°; C2-C3-N4-C5 173°; C3-N4-C5-C6 -127°; C5-C6-N7-H22 -135°; C2-C3-C8-C9 -95° | 0.40
- 4: C1-C2-C3-N4 -119°; C2-C3-N4-C5 173°; C3-N4-C5-C6 -127°; C5-C6-N7-H22 -136°; C2-C3-C8-C9 -97° | 0.45
- 5: C1-C2-C3-N4 -123°; C2-C3-N4-C5 67°; C3-N4-C5-C6 128°; C5-C6-N7-H22 12°; C2-C3-C8-C9 -100° | 0.69

**C=C[C@H](N/C=C\N)c1ccc(N)cc1**

- 1: C1-C2-C3-N4 -118°; C2-C3-N4-C5 173°; C3-N4-C5-C6 -166°; C5-C6-N7-H22 -39°; C2-C3-C8-C9 -92° | 0.00
- 2: C1-C2-C3-N4 -119°; C2-C3-N4-C5 175°; C3-N4-C5-C6 -171°; C5-C6-N7-H22 -159°; C2-C3-C8-C9 79° | 0.02
- 3: C1-C2-C3-N4 -124°; C2-C3-N4-C5 68°; C3-N4-C5-C6 167°; C5-C6-N7-H22 39°; C2-C3-C8-C9 70° | 0.17
- 4: C1-C2-C3-N4 128°; C2-C3-N4-C5 177°; C3-N4-C5-C6 166°; C5-C6-N7-H22 165°; C2-C3-C8-C9 -93° | 0.42
- 5: C1-C2-C3-N4 -118°; C2-C3-N4-C5 -64°; C3-N4-C5-C6 161°; C5-C6-N7-H22 44°; C2-C3-C8-C9 162° | 1.30

**Cc1coc(S)n1**

conformer: shape; relative energy (kcal/mol)
- 1: O4-C5-S6-H12 -180°; 0.00
- 2: O4-C5-S6-H12 1°; 0.43

**Cc1ccc(C[C@H](S)CO)cc1**

conformer: shape | relative energy (kcal/mol)
- 1: C4-C5-C6-C7 -92°; C5-C6-C7-S8 65°; C6-C7-S8-H21 -60°; C6-C7-C9-O10 -172°; C7-C9-O10-H24 -53° | 0.00
- 2: C4-C5-C6-C7 71°; C5-C6-C7-S8 -172°; C6-C7-S8-H21 -57°; C6-C7-C9-O10 -177°; C7-C9-O10-H24 -52° | 0.08
- 3: C4-C5-C6-C7 -94°; C5-C6-C7-S8 65°; C6-C7-S8-H21 -59°; C6-C7-C9-O10 -56°; C7-C9-O10-H24 -172° | 0.60
- 4: C4-C5-C6-C7 -73°; C5-C6-C7-S8 -65°; C6-C7-S8-H21 -59°; C6-C7-C9-O10 -177°; C7-C9-O10-H24 -50° | 0.69
- 5: C4-C5-C6-C7 -100°; C5-C6-C7-S8 -174°; C6-C7-S8-H21 -71°; C6-C7-C9-O10 59°; C7-C9-O10-H24 172° | 1.01

**CO[C@]1(N(C#N)C(=O)c2nnsn2)CC[C@@H](Cl)[C@H]1NO**

- 1: C1-O2-C3-N4 49°; O2-C3-N4-C5 -112°; C3-N4-C7-O8 -16°; N4-C7-C9-N10 -54°; C16-C18-N19-O20 -161° | 0.00
- 2: C1-O2-C3-N4 70°; O2-C3-N4-C5 27°; C3-N4-C7-O8 25°; N4-C7-C9-N10 65°; C16-C18-N19-O20 -155°; hydrogen bond O20-H···N10 2.03 Å | 0.59
- 3: C1-O2-C3-N4 71°; O2-C3-N4-C5 -151°; C3-N4-C7-O8 164°; N4-C7-C9-N10 -91°; C16-C18-N19-O20 -164° | 1.89
- 4: C1-O2-C3-N4 65°; O2-C3-N4-C5 -111°; C3-N4-C7-O8 17°; N4-C7-C9-N10 -126°; C16-C18-N19-O20 65° | 2.80
- 5: C1-O2-C3-N4 57°; O2-C3-N4-C5 -108°; C3-N4-C7-O8 17°; N4-C7-C9-N10 -124°; C16-C18-N19-O20 64° | 2.85

**CO[C@]1(N(C#N)C(=O)c2nnsn2)CC[C@@H](Cl)[C@@H]1NO**

- 1: C1-O2-C3-N4 69°; O2-C3-N4-C5 -120°; C3-N4-C7-O8 10°; N4-C7-C9-N10 -130°; C16-C18-N19-O20 -59° | 0.00
- 2: C1-O2-C3-N4 67°; O2-C3-N4-C5 -122°; C3-N4-C7-O8 7°; N4-C7-C9-N10 67°; C16-C18-N19-O20 79° | 0.16
- 3: C1-O2-C3-N4 -53°; O2-C3-N4-C5 -77°; C3-N4-C7-O8 -9°; N4-C7-C9-N10 -51°; C16-C18-N19-O20 -48° | 1.21
- 4: C1-O2-C3-N4 -59°; O2-C3-N4-C5 -78°; C3-N4-C7-O8 -13°; N4-C7-C9-N10 142°; C16-C18-N19-O20 84° | 1.55
- 5: C1-O2-C3-N4 54°; O2-C3-N4-C5 -122°; C3-N4-C7-O8 -14°; N4-C7-C9-N10 -48°; C16-C18-N19-O20 156° | 3.07